Reaction thermochemistry (computed, isolated molecules, 298.15 K, machine-learned potential, ±0.03 eV)

reaction	type	reaction enthalpy (eV)
COC1CCCC1CO = C=C1CCCC1OC + O	loss of water	0.364
OB(O)C1OC1C(F)(F)F + C = CC1OC1B(O)O + FC(F)F	exchange of groups with methane	0.127
C#CCOCC#C + ClCl = C#CCOC(Cl)C#C + Cl	chlorination of a saturated carbon	-1.262
NCOC(=S)Cc1ccc([N+](=O)[O-])cc1 + ClCl = NCOC(=S)Cc1ccc([N+](=O)[O-])cc1Cl + Cl	chlorination of the aromatic ring	-1.227
CPc1ccncc1 + ClCl = CPc1ccnc(Cl)c1 + Cl	chlorination of the aromatic ring	-1.336
CP(C)n1cccn1 + ClCl = CP(CCl)n1cccn1 + Cl	chlorination of a saturated carbon	-1.099
CC1CCCC(S)N1 + ClCl = CC1(Cl)CCCC(S)N1 + Cl	chlorination of a saturated carbon	-1.624
[N-]=[N+]=CC(=O)CCC(=O)O + NO = [N-]=[N+]=CC(CCC(=O)O)=NO + O	oxime formation	-0.226